**Electron affinities of radicals, calculated (gas phase, 298.15 K, machine-learned potential, ±0.02 eV)**

radical                         anion                            electron affinity (eV)
[CH2]C(=O)OC(C=C)OCC=CCO        C=CC(OCC=CCO)OC([CH2-])=O        2.354
C=CC(OCC=CC[O])OC(C)=O          C=CC(OCC=CC[O-])OC(C)=O          2.562
COC[N]S(=O)(=O)c1cccc(C2CC2)c1  COC[N-]S(=O)(=O)c1cccc(C2CC2)c1  3.382
[O]P(=O)(O)Oc1ncccc1Br          O=P([O-])(O)Oc1ncccc1Br          4.609